# Bond dissociation enthalpy by substituent (computed, gas phase, 298.15 K, ±2 kJ/mol)

substituent: molecule | product | bond dissociation enthalpy (kJ/mol)
2-thienyl: c1csc(CO[SiH2]C2CC2)c1 | [CH](O[SiH2]C1CC1)c1cccs1 + [H] | 351
cyano: N#CCO[SiH2]C1CC1 | N#C[CH]O[SiH2]C1CC1 + [H] | 368
carbamoyl: NC(=O)CO[SiH2]C1CC1 | NC(=O)[CH]O[SiH2]C1CC1 + [H] | 376
cyclobutyl: C1CC(CO[SiH2]C2CC2)C1 | [CH](O[SiH2]C1CC1)C1CCC1 + [H] | 395
H: CO[SiH2]C1CC1 | [CH2]O[SiH2]C1CC1 + [H] | 404
hydroxymethyl: OCCO[SiH2]C1CC1 | OC[CH]O[SiH2]C1CC1 + [H] | 405
trifluoromethoxy: FC(F)(F)OCO[SiH2]C1CC1 | FC(F)(F)O[CH]O[SiH2]C1CC1 + [H] | 412